**Proton affinities, calculated (gas phase, 298.15 K, ±2 kJ/mol)**

**CN(C)C1(N)CC1**

ion formed,atom,proton affinity (kJ/mol)
C[NH+](C)C1(N)CC1,N,965
CN(C)C1([NH3+])CC1,N,916

**CN(C)C12CCC1CC2**

ion formed,atom,proton affinity (kJ/mol)
C[NH+](C)C12CCC1CC2,N,972

**CN(C)C1CC(Cl)C1**

ion formed,atom,proton affinity (kJ/mol)
C[NH+](C)C1CC(Cl)C1,N,954

**CN(C)C1CC1(O)Cl**

ion formed,atom,proton affinity (kJ/mol)
C[NH+](C)C1CC1(O)Cl,N,945

**CN(C)C1CCCCS1**

ion formed,atom,proton affinity (kJ/mol)
C[NH+](C)C1CCCCS1,N,955

**CN(C)C1CCCNC1**

ion formed,atom,proton affinity (kJ/mol)
CN(C)C1CCC[NH2+]C1,N,984
C[NH+](C)C1CCCNC1,N,974

**CN(C)C1CCCS1**

ion formed,atom,proton affinity (kJ/mol)
C[NH+](C)C1CCCS1,N,959

**CN(C)C1CCCSC1**

ion formed,atom,proton affinity (kJ/mol)
C[NH+](C)C1CCCSC1,N,962
CN(C)C1CCC[SH+]C1,S,873